## Conformers (computed, isolated molecules, atoms numbered as in the SMILES, hydrogens last, from a machine-learned potential, ±0.1 kcal/mol)

### COc1ccc(/C=C/C=C/NC(C)=O)cc1

conformer: shape | ΔE (kcal/mol)
- 1: C1-O2-C3-C4 180°; C5-C6-C7-C8 0°; C7-C8-C9-C10 -180°; C9-C10-N11-C12 -180°; C10-N11-C12-C13 -179° | 0.00
- 2: C1-O2-C3-C4 -180°; C5-C6-C7-C8 5°; C7-C8-C9-C10 -179°; C9-C10-N11-C12 -179°; C10-N11-C12-C13 178° | 0.05
- 3: C1-O2-C3-C4 0°; C5-C6-C7-C8 5°; C7-C8-C9-C10 -180°; C9-C10-N11-C12 179°; C10-N11-C12-C13 -180° | 0.16
- 4: C1-O2-C3-C4 180°; C5-C6-C7-C8 175°; C7-C8-C9-C10 179°; C9-C10-N11-C12 180°; C10-N11-C12-C13 1° | 1.48
- 5: C1-O2-C3-C4 0°; C5-C6-C7-C8 -180°; C7-C8-C9-C10 -180°; C9-C10-N11-C12 2°; C10-N11-C12-C13 176° | 1.90

### COc1ccc(/C=C\C=C/NC(C)=O)cc1

- 1: C1-O2-C3-C4 -1°; C5-C6-C7-C8 -29°; C7-C8-C9-C10 -41°; C9-C10-N11-C12 169°; C10-N11-C12-C13 -174° | 0.00
- 2: C1-O2-C3-C4 0°; C5-C6-C7-C8 155°; C7-C8-C9-C10 -42°; C9-C10-N11-C12 172°; C10-N11-C12-C13 -172° | 0.24
- 3: C1-O2-C3-C4 -1°; C5-C6-C7-C8 148°; C7-C8-C9-C10 168°; C9-C10-N11-C12 179°; C10-N11-C12-C13 178° | 0.96

### COc1ccc(/C=C\C=C\NC(C)=O)cc1

- 1: C1-O2-C3-C4 179°; C5-C6-C7-C8 41°; C7-C8-C9-C10 -176°; C9-C10-N11-C12 180°; C10-N11-C12-C13 -178° | 0.00
- 2: C1-O2-C3-C4 -180°; C5-C6-C7-C8 -141°; C7-C8-C9-C10 -177°; C9-C10-N11-C12 179°; C10-N11-C12-C13 0° | 1.28
- 3: C1-O2-C3-C4 0°; C5-C6-C7-C8 142°; C7-C8-C9-C10 178°; C9-C10-N11-C12 -179°; C10-N11-C12-C13 0° | 1.31
- 4: C1-O2-C3-C4 -180°; C5-C6-C7-C8 -147°; C7-C8-C9-C10 -176°; C9-C10-N11-C12 -7°; C10-N11-C12-C13 179° | 1.79
- 5: C1-O2-C3-C4 180°; C5-C6-C7-C8 -33°; C7-C8-C9-C10 175°; C9-C10-N11-C12 5°; C10-N11-C12-C13 -180° | 2.13

### COc1ccc(/C=C/C=C/P(C)C)cc1

- 1: C1-O2-C3-C4 -180°; C5-C6-C7-C8 8°; C7-C8-C9-C10 -177°; C9-C10-P11-C12 134° | 0.00
- 2: C1-O2-C3-C4 180°; C5-C6-C7-C8 1°; C7-C8-C9-C10 -179°; C9-C10-P11-C12 -121° | 0.30
- 3: C1-O2-C3-C4 0°; C5-C6-C7-C8 2°; C7-C8-C9-C10 -179°; C9-C10-P11-C12 -121° | 0.49